## Geometry and vibrations, calculated (gas phase, Å, at the energy minimum)

### O=C(O)C/C=C/C=N/c1ccco1, C9H9NO3

22
O=C(O)C/C=C/C=N/c1ccco1
O -0.9014 4.1251 -1.2807
C 0.1869 3.9538 -1.7600
O 0.9656 4.9673 -2.1888
C 0.8498 2.6202 -1.9914
C 0.1411 1.5053 -1.2992
C 0.7593 0.5833 -0.5504
C 0.0340 -0.4930 0.0910
N 0.6607 -1.3694 0.7929
C -0.0440 -2.3792 1.3931
C 0.4118 -3.4102 2.1586
C -0.7357 -4.1730 2.5331
C -1.8007 -3.5512 1.9698
O -1.4063 -2.4548 1.2686
H 0.4662 5.7781 -2.0295
H 1.8942 2.6854 -1.6900
H 0.8499 2.4658 -3.0748
H -0.9346 1.4618 -1.4225
H 1.8311 0.6067 -0.3941
H -1.0473 -0.5255 -0.0464
H 1.4419 -3.5836 2.4108
H -0.7667 -5.0613 3.1379
H -2.8559 -3.7516 1.9718

Vibrational wavenumbers, cm⁻¹: 29, 33, 46, 78, 94, 170, 183, 233, 296, 325, 394, 442, 477, 522, 588, 605, 637, 662, 680, 743, 764, 812, 826, 882, 894, 898, 943, 957, 978, 1008, 1028, 1103, 1112, 1153, 1182, 1189, 1215, 1246, 1264, 1285, 1316, 1324, 1382, 1418, 1422, 1456, 1533, 1622, 1634, 1704, 1821, 3033, 3089, 3108, 3169, 3175, 3263, 3277, 3290, 3771
Zero-point energy: 4.574 eV
Entropy at 298.15 K (vibrations below 60 cm^-1 counted as 60): 464.8 J/(mol K)
Rotational constants (GHz): 3.543, 0.222, 0.213

### O=C(O)C/C=C/C=N\c1ccco1, C9H9NO3

22
O=C(O)C/C=C/C=N\c1ccco1
O -3.3784 -2.5526 -1.3993
C -2.6282 -2.0671 -2.2025
O -2.9906 -1.7943 -3.4716
C -1.1825 -1.7170 -1.9592
C -0.8452 -1.6746 -0.5067
C -0.1519 -0.6808 0.0655
C 0.1385 -0.7333 1.4928
N 0.7890 0.0794 2.2476
C 1.3935 1.2357 1.8482
C 2.0747 2.1225 2.6308
C 2.5249 3.1683 1.7738
C 2.0896 2.8473 0.5303
O 1.3979 1.6770 0.5445
H -3.9110 -2.0734 -3.5566
H -0.5981 -2.4915 -2.4661
H -0.9507 -0.7780 -2.4586
H -1.1944 -2.5048 0.0964
H 0.1913 0.1602 -0.5171
H -0.2672 -1.6037 2.0042
H 2.2206 2.0164 3.6902
H 3.0945 4.0399 2.0410
H 2.1837 3.3241 -0.4277

Vibrational wavenumbers, cm⁻¹: 24, 31, 39, 79, 103, 153, 189, 241, 288, 314, 413, 490, 514, 523, 606, 624, 644, 665, 690, 729, 742, 813, 831, 885, 894, 898, 932, 944, 961, 1008, 1028, 1098, 1108, 1141, 1167, 1182, 1214, 1231, 1257, 1284, 1320, 1331, 1411, 1418, 1446, 1457, 1525, 1608, 1648, 1691, 1821, 3030, 3111, 3112, 3167, 3224, 3263, 3277, 3289, 3770
Zero-point energy: 4.581 eV
Entropy at 298.15 K (vibrations below 60 cm^-1 counted as 60): 463.5 J/(mol K)
Rotational constants (GHz): 2.316, 0.275, 0.252

### O=C(O)C/N=C\C=C\CCO, C7H11NO3

22
O=C(O)C/N=C\C=C\CCO
O 0.6379 1.4635 -4.9187
C 1.2932 1.1017 -3.9812
O 2.6098 0.8961 -4.0465
C 0.6775 0.8398 -2.6138
N 1.6993 0.4174 -1.6712
C 1.3721 0.1503 -0.4663
C 0.0424 0.2092 0.1263
C -0.1486 -0.1049 1.4150
C -1.4727 -0.1008 2.1017
C -1.7677 -1.4402 2.7703
O -0.8046 -1.7694 3.7575
H 2.8762 0.6131 -3.1510
H 0.1862 1.7630 -2.3013
H -0.0960 0.0818 -2.7502
H 2.1760 -0.1603 0.1974
H -0.7950 0.5095 -0.4908
H 0.7037 -0.4094 2.0138
H -2.2673 0.1352 1.3918
H -1.4828 0.6768 2.8718
H -1.7218 -2.2411 2.0347
H -2.7747 -1.4292 3.1931
H -0.9429 -1.2021 4.5177

Vibrational wavenumbers, cm⁻¹: 22, 48, 64, 78, 116, 146, 158, 219, 268, 278, 325, 429, 463, 513, 529, 577, 611, 693, 799, 833, 850, 902, 911, 942, 994, 1016, 1026, 1040, 1097, 1117, 1150, 1186, 1242, 1243, 1260, 1315, 1328, 1348, 1364, 1391, 1415, 1421, 1440, 1450, 1477, 1518, 1675, 1707, 1848, 3019, 3037, 3042, 3082, 3094, 3110, 3119, 3156, 3179, 3557, 3848
Zero-point energy: 4.902 eV
Entropy at 298.15 K (vibrations below 60 cm^-1 counted as 60): 461.3 J/(mol K)
Rotational constants (GHz): 4.005, 0.297, 0.283